## Geometry, computed (gas phase, Å, at the energy minimum)

24
C8H13NO2
H 0.44 2.03 0.88
H 1.36 -1.13 2.05
H 1.61 0.46 -0.54
H 3.51 0.86 1.13
C 0.05 1.02 0.81
H -3.70 -0.43 -2.90
H 0.52 -1.52 -1.28
O -1.81 -1.87 -2.15
H -0.23 -1.80 0.29
C -1.13 0.99 -0.13
C 0.08 -1.03 -0.41
C 1.95 -0.65 1.27
C 1.02 -0.02 0.25
O -1.99 1.83 -0.25
H -2.79 1.07 -2.54
H 2.36 1.14 2.43
C -1.99 -0.75 -1.73
H 3.58 -0.12 2.60
N -1.07 -0.22 -0.82
H 2.53 -1.44 0.78
H -3.77 0.35 -1.29
C 2.91 0.36 1.89
C -3.14 0.12 -2.15
H -0.31 0.73 1.80
SMILES: CC[C@@H]1CC(=O)N(C(C)=O)C1

17
C5H8ClNO2
Cl 1.79 1.76 -0.24
H -1.41 -1.83 1.64
N -0.50 1.31 -2.03
C 0.08 0.13 -1.73
O -0.23 -0.94 -2.23
O -1.46 0.13 0.82
C 0.87 -0.70 0.51
H -1.34 1.27 -2.59
H 0.48 -1.66 0.14
H -1.77 -0.47 2.83
H 1.77 -0.90 1.09
C -1.30 -0.79 1.91
C 1.23 0.12 -0.72
C -0.15 -0.05 1.39
H -0.31 2.12 -1.49
H 0.19 0.82 1.95
H 2.07 -0.33 -1.24
SMILES: NC(=O)[C@@H](Cl)C[C@@H]1CO1

19
C4H9N3O3
C -0.19 -1.98 -0.03
C 0.64 0.06 0.89
H 0.15 -2.47 0.88
N 0.75 -2.26 -1.07
H -1.68 1.09 0.06
H -2.38 -0.47 -0.30
H 0.50 -1.80 -1.94
H -0.35 1.88 1.65
C -1.48 0.12 -0.39
N 0.53 2.32 -0.19
O 1.07 1.79 -1.15
H 1.43 1.89 1.63
O 1.63 -0.53 1.30
C 0.54 1.57 1.10
N -0.40 -0.56 0.29
H -1.17 -2.38 -0.30
H 1.67 -1.94 -0.80
O 0.01 3.42 -0.19
H -1.26 0.27 -1.45
SMILES: CN(CN)C(=O)C[N+](=O)[O-]

29
C10H17BrS
C 0.63 0.98 -0.38
H 0.41 0.14 2.23
C 2.61 -0.25 0.48
C -1.56 0.84 0.46
H -0.19 1.18 -2.37
C 1.97 0.37 -0.77
H 0.16 2.72 -1.59
C -0.21 1.71 -1.42
Br -3.83 -1.55 -1.00
H -0.34 -1.42 1.93
H -2.03 -3.21 -0.63
H -1.37 1.46 1.34
H -2.12 -2.07 0.73
H 2.86 0.56 1.17
H 0.83 1.69 0.44
H -2.35 1.28 -1.52
H 1.56 -2.12 0.53
C -0.33 -0.04 0.25
C 1.69 -1.25 1.17
H 1.83 -0.38 -1.54
H 3.55 -0.74 0.21
C 0.31 -0.66 1.49
C -1.64 1.71 -0.81
H 2.15 -1.60 2.09
H -1.98 2.71 -0.58
S -0.66 -1.33 -1.02
H 2.62 1.14 -1.19
C -2.07 -2.16 -0.35
H -2.48 0.28 0.64
SMILES: BrCS[C@@]12CCCC[C@H]1CCC2

21
C6H9N3O2S
H 0.38 1.78 -0.67
H 0.28 1.32 1.05
H 1.68 -1.35 1.56
C -0.76 0.00 -0.36
C -3.24 -0.02 -0.48
C -0.72 -1.23 0.48
H -2.16 0.93 1.03
N -4.13 -0.64 -0.87
C 2.37 -0.53 1.42
C 0.39 0.94 0.03
O 2.08 -0.68 -1.16
H 0.17 -0.69 -2.02
C -2.08 0.75 -0.04
O 2.91 1.44 -0.17
S 2.06 0.30 -0.10
N -0.72 -0.26 -1.78
H -1.47 -0.88 -2.05
H -2.06 1.70 -0.57
N -0.68 -2.18 1.14
H 2.31 0.20 2.23
H 3.39 -0.90 1.33
SMILES: CS(=O)(=O)C[C@@](N)(C#N)CC#N

28
C7H12N6O2S
C 4.39 1.15 -0.18
H -2.56 -1.05 1.53
O 0.71 1.87 1.92
N 2.93 -0.10 -1.58
N 2.05 -0.11 -0.56
N -0.91 -1.12 -0.60
S 1.19 0.53 1.90
H -0.75 0.90 0.07
C -1.89 -0.86 -1.66
H -4.44 -0.00 0.29
H -3.33 1.08 -0.54
H -2.48 0.70 1.76
O 1.84 -0.08 3.01
N 3.53 1.16 0.82
C -2.40 -0.10 1.02
H -1.74 0.13 -2.12
H -3.45 -1.82 -0.83
H 5.34 1.66 -0.03
H 0.03 -1.09 -0.99
N -0.01 -0.43 1.47
N -3.25 -0.89 -1.18
C 2.39 0.51 0.56
H 4.77 0.51 -2.22
C 4.08 0.52 -1.39
H -1.76 -1.62 -2.43
C -1.00 -0.11 0.44
C -3.43 0.08 -0.10
H 0.15 -1.42 1.62
SMILES: O=S(=O)(N[C@@H]1CCNCN1)c1nccnn1